Conformers (calculated, gas phase, atoms numbered as in the SMILES, hydrogens last, ±0.4 kJ/mol):

NC(=O)S[C@@]1(C(=O)OCC(=O)Oc2ncc[nH]2)CC[C@H](F)C1:

| conformer | shape | relative energy (kJ/mol) |
| --- | --- | --- |
| 1 | H23-N1-C2-O3 -9°; N1-C2-S4-C5 -171°; C2-S4-C5-C6 51°; S4-C5-C6-O7 -147°; C5-C6-O8-C9 -172°; hydrogen bond N1-H···N14 2.27 Å; hydrogen bond N17-H···O11 2.06 Å | 0.00 |
| 2 | H23-N1-C2-O3 -180°; N1-C2-S4-C5 -175°; C2-S4-C5-C6 -54°; S4-C5-C6-O7 149°; C5-C6-O8-C9 -172°; hydrogen bond N17-H···O11 2.05 Å | 7.54 |
| 3 | H23-N1-C2-O3 -13°; N1-C2-S4-C5 178°; C2-S4-C5-C6 57°; S4-C5-C6-O7 38°; C5-C6-O8-C9 -171°; hydrogen bond N17-H···O11 2.06 Å | 8.30 |
| 4 | H23-N1-C2-O3 170°; N1-C2-S4-C5 178°; C2-S4-C5-C6 55°; S4-C5-C6-O7 -153°; C5-C6-O8-C9 172°; hydrogen bond N17-H···O11 2.06 Å | 10.89 |
| 5 | H23-N1-C2-O3 13°; N1-C2-S4-C5 -180°; C2-S4-C5-C6 -61°; S4-C5-C6-O7 -28°; C5-C6-O8-C9 172°; hydrogen bond N17-H···O11 2.05 Å | 13.18 |

CC(=O)CC(=O)CC(=O)c1ccccc1:

| conformer | shape | relative energy (kJ/mol) |
| --- | --- | --- |
| 1 | C1-C2-C4-C5 146°; C2-C4-C5-O6 157°; C4-C5-C7-C8 -48°; C5-C7-C8-O9 1°; C7-C8-C10-C11 177° | 0.00 |
| 2 | C1-C2-C4-C5 149°; C2-C4-C5-O6 154°; C4-C5-C7-C8 -48°; C5-C7-C8-O9 7°; C7-C8-C10-C11 173° | 0.04 |
| 3 | C1-C2-C4-C5 -152°; C2-C4-C5-O6 -131°; C4-C5-C7-C8 53°; C5-C7-C8-O9 -87°; C7-C8-C10-C11 -13° | 0.49 |
| 4 | C1-C2-C4-C5 -174°; C2-C4-C5-O6 106°; C4-C5-C7-C8 -74°; C5-C7-C8-O9 87°; C7-C8-C10-C11 -168° | 0.63 |
| 5 | C1-C2-C4-C5 -98°; C2-C4-C5-O6 96°; C4-C5-C7-C8 -74°; C5-C7-C8-O9 -1°; C7-C8-C10-C11 178° | 1.45 |